Geometry of CC(=O)C[C@@H](O)/C=C\C(=O)C#N, C8H9NO3, calculated (isolated molecules, Å, at the energy minimum)

Rotational constants (GHz): 1.779, 0.462, 0.395

21
CC(=O)C[C@@H](O)/C=C\C(=O)C#N C8H9NO3
C 1.501 1.989 0.000
H 1.815 3.006 -0.187
H -0.908 0.171 0.579
C 2.379 2.424 2.276
C 1.649 1.504 1.375
O -0.723 -2.628 -0.862
C 1.045 1.229 -1.008
N 2.944 3.158 2.970
H -2.333 -1.821 1.541
H -1.518 0.253 -1.071
H 0.407 -1.608 -2.222
H 1.243 -0.767 -0.287
C -2.566 -1.956 0.484
C -0.837 -0.287 -0.408
H 0.995 1.665 -1.999
O 1.236 0.451 1.812
C -1.319 -1.719 -0.318
O 0.664 -0.680 -2.275
H -2.932 -2.965 0.319
H -3.332 -1.225 0.226
C 0.589 -0.194 -0.949